**Calculated bond dissociation enthalpy by substituent (gas phase, 298.15 K, ±2 kJ/mol)**

| substituent | molecule | product | bond dissociation enthalpy (kJ/mol) |
| --- | --- | --- | --- |
| dimethylamino | CN(C)c1ccc(C(=O)O)o1 | CN(C)c1c[c]c(C(=O)O)o1 + [H] | 502.9 |
| amino | Nc1ccc(C(=O)O)o1 | Nc1c[c]c(C(=O)O)o1 + [H] | 503.6 |
| methoxy | COc1ccc(C(=O)O)o1 | COc1c[c]c(C(=O)O)o1 + [H] | 503.9 |
| cyclopropyl | O=C(O)c1ccc(C2CC2)o1 | O=C(O)c1[c]cc(C2CC2)o1 + [H] | 504.2 |
| tert-butyl | CC(C)(C)c1ccc(C(=O)O)o1 | CC(C)(C)c1c[c]c(C(=O)O)o1 + [H] | 504.2 |
| methylthio | CSc1ccc(C(=O)O)o1 | CSc1c[c]c(C(=O)O)o1 + [H] | 504.3 |
| isopropyl | CC(C)c1ccc(C(=O)O)o1 | CC(C)c1c[c]c(C(=O)O)o1 + [H] | 504.3 |
| aminomethyl | NCc1ccc(C(=O)O)o1 | NCc1c[c]c(C(=O)O)o1 + [H] | 504.3 |
| hydroxy | O=C(O)c1ccc(O)o1 | O=C(O)c1[c]cc(O)o1 + [H] | 504.3 |
| benzyl | O=C(O)c1ccc(Cc2ccccc2)o1 | O=C(O)c1[c]cc(Cc2ccccc2)o1 + [H] | 504.4 |
| ethyl | CCc1ccc(C(=O)O)o1 | CCc1c[c]c(C(=O)O)o1 + [H] | 504.4 |
| methyl | Cc1ccc(C(=O)O)o1 | Cc1c[c]c(C(=O)O)o1 + [H] | 504.5 |
| acetamido | CC(=O)Nc1ccc(C(=O)O)o1 | CC(=O)Nc1c[c]c(C(=O)O)o1 + [H] | 504.7 |
| acetoxy | CC(=O)Oc1ccc(C(=O)O)o1 | CC(=O)Oc1c[c]c(C(=O)O)o1 + [H] | 504.8 |
| hydroxymethyl | O=C(O)c1ccc(CO)o1 | O=C(O)c1[c]cc(CO)o1 + [H] | 505.2 |
| phenyl | O=C(O)c1ccc(-c2ccccc2)o1 | O=C(O)c1[c]cc(-c2ccccc2)o1 + [H] | 505.2 |
| vinyl | C=Cc1ccc(C(=O)O)o1 | C=Cc1c[c]c(C(=O)O)o1 + [H] | 505.3 |
| H | O=C(O)c1ccco1 (2-carboxyfuran) | O=C(O)c1[c]cco1 + [H] | 505.8 |
| bromo | O=C(O)c1ccc(Br)o1 | O=C(O)c1[c]cc(Br)o1 + [H] | 505.8 |
| fluoro | O=C(O)c1ccc(F)o1 | O=C(O)c1[c]cc(F)o1 + [H] | 505.8 |
| acetyl | CC(=O)c1ccc(C(=O)O)o1 | CC(=O)c1c[c]c(C(=O)O)o1 + [H] | 506.1 |
| chloro | O=C(O)c1ccc(Cl)o1 | O=C(O)c1[c]cc(Cl)o1 + [H] | 506.1 |
| mercapto | O=C(O)c1ccc(S)o1 | O=C(O)c1[c]cc(S)o1 + [H] | 506.4 |
| carbamoyl | NC(=O)c1ccc(C(=O)O)o1 | NC(=O)c1c[c]c(C(=O)O)o1 + [H] | 506.4 |
| formyl | O=Cc1ccc(C(=O)O)o1 | O=Cc1c[c]c(C(=O)O)o1 + [H] | 506.7 |
| ethynyl | C#Cc1ccc(C(=O)O)o1 | C#Cc1c[c]c(C(=O)O)o1 + [H] | 506.7 |
| methoxycarbonyl | COC(=O)c1ccc(C(=O)O)o1 | COC(=O)c1c[c]c(C(=O)O)o1 + [H] | 507.3 |
| methylsulfonyl | CS(=O)(=O)c1ccc(C(=O)O)o1 | CS(=O)(=O)c1c[c]c(C(=O)O)o1 + [H] | 507.4 |
| carboxy | O=C(O)c1ccc(C(=O)O)o1 | O=C(O)c1[c]cc(C(=O)O)o1 + [H] | 508.1 |
| trifluoromethyl | O=C(O)c1ccc(C(F)(F)F)o1 | O=C(O)c1[c]cc(C(F)(F)F)o1 + [H] | 509.0 |
| nitro | O=C(O)c1ccc([N+](=O)[O-])o1 | O=C(O)c1[c]cc([N+](=O)[O-])o1 + [H] | 509.6 |
| cyano | N#Cc1ccc(C(=O)O)o1 | N#Cc1c[c]c(C(=O)O)o1 + [H] | 509.7 |

| substituent | molecule | product | bond dissociation enthalpy (kJ/mol) |
| --- | --- | --- | --- |
| ethynyl | C#CCCCOS(=O)(=O)O | C#C[CH]CCOS(=O)(=O)O + [H] | 373.5 |
| mercapto | O=S(=O)(O)OCCCS | O=S(=O)(O)OCC[CH]S + [H] | 395.6 |
| methoxycarbonyl | COC(=O)CCCOS(=O)(=O)O | COC(=O)[CH]CCOS(=O)(=O)O + [H] | 401.9 |
| hydroxymethyl | O=S(=O)(O)OCCCCO | O=S(=O)(O)OCC[CH]CO + [H] | 407.2 |
| aminomethyl | NCCCCOS(=O)(=O)O | NC[CH]CCOS(=O)(=O)O + [H] | 409.8 |
| carboxy | O=C(O)CCCOS(=O)(=O)O | O=C(O)[CH]CCOS(=O)(=O)O + [H] | 417.8 |
| H | CCCOS(=O)(=O)O | [CH2]CCOS(=O)(=O)O + [H] | 427.1 |

| substituent | molecule | product | bond dissociation enthalpy (kJ/mol) |
| --- | --- | --- | --- |
| isopropyl | CSc1ccc2c(C(C)C)c[nH]c2c1 | CSc1[c]cc2c(C(C)C)c[nH]c2c1 + [H] | 468.6 |
| carboxy | CSc1ccc2c(C(=O)O)c[nH]c2c1 | CSc1[c]cc2c(C(=O)O)c[nH]c2c1 + [H] | 469.4 |
| nitro | CSc1ccc2c([N+](=O)[O-])c[nH]c2c1 | CSc1[c]cc2c([N+](=O)[O-])c[nH]c2c1 + [H] | 469.5 |
| vinyl | C=Cc1c[nH]c2cc(SC)ccc12 | C=Cc1c[nH]c2cc(SC)[c]cc12 + [H] | 469.9 |
| methylsulfonyl | CSc1ccc2c(S(C)(=O)=O)c[nH]c2c1 | CSc1[c]cc2c(S(C)(=O)=O)c[nH]c2c1 + [H] | 470.1 |
| methoxycarbonyl | COC(=O)c1c[nH]c2cc(SC)ccc12 | COC(=O)c1c[nH]c2cc(SC)[c]cc12 + [H] | 470.1 |
| mercapto | CSc1ccc2c(S)c[nH]c2c1 | CSc1[c]cc2c(S)c[nH]c2c1 + [H] | 470.1 |
| hydroxymethyl | CSc1ccc2c(CO)c[nH]c2c1 | CSc1[c]cc2c(CO)c[nH]c2c1 + [H] | 470.2 |
| cyano | CSc1ccc2c(C#N)c[nH]c2c1 | CSc1[c]cc2c(C#N)c[nH]c2c1 + [H] | 470.4 |
| ethynyl | C#Cc1c[nH]c2cc(SC)ccc12 | C#Cc1c[nH]c2cc(SC)[c]cc12 + [H] | 470.4 |
| carbamoyl | CSc1ccc2c(C(N)=O)c[nH]c2c1 | CSc1[c]cc2c(C(N)=O)c[nH]c2c1 + [H] | 470.4 |
| tert-butyl | CSc1ccc2c(C(C)(C)C)c[nH]c2c1 | CSc1[c]cc2c(C(C)(C)C)c[nH]c2c1 + [H] | 470.4 |
| trifluoromethyl | CSc1ccc2c(C(F)(F)F)c[nH]c2c1 | CSc1[c]cc2c(C(F)(F)F)c[nH]c2c1 + [H] | 470.4 |
| acetyl | CSc1ccc2c(C(C)=O)c[nH]c2c1 | CSc1[c]cc2c(C(C)=O)c[nH]c2c1 + [H] | 470.6 |
| methyl | CSc1ccc2c(C)c[nH]c2c1 | CSc1[c]cc2c(C)c[nH]c2c1 + [H] | 470.9 |
| formyl | CSc1ccc2c(C=O)c[nH]c2c1 | CSc1[c]cc2c(C=O)c[nH]c2c1 + [H] | 470.9 |
| chloro | CSc1ccc2c(Cl)c[nH]c2c1 | CSc1[c]cc2c(Cl)c[nH]c2c1 + [H] | 470.9 |
| H | CSc1ccc2cc[nH]c2c1 | CSc1[c]cc2cc[nH]c2c1 + [H] | 470.9 |
| bromo | CSc1ccc2c(Br)c[nH]c2c1 | CSc1[c]cc2c(Br)c[nH]c2c1 + [H] | 470.9 |
| aminomethyl | CSc1ccc2c(CN)c[nH]c2c1 | CSc1[c]cc2c(CN)c[nH]c2c1 + [H] | 471.1 |
| methoxy | COc1c[nH]c2cc(SC)ccc12 | COc1c[nH]c2cc(SC)[c]cc12 + [H] | 471.3 |
| acetoxy | CSc1ccc2c(OC(C)=O)c[nH]c2c1 | CSc1[c]cc2c(OC(C)=O)c[nH]c2c1 + [H] | 471.3 |
| fluoro | CSc1ccc2c(F)c[nH]c2c1 | CSc1[c]cc2c(F)c[nH]c2c1 + [H] | 471.3 |
| amino | CSc1ccc2c(N)c[nH]c2c1 | CSc1[c]cc2c(N)c[nH]c2c1 + [H] | 471.4 |
| phenyl | CSc1ccc2c(-c3ccccc3)c[nH]c2c1 | CSc1[c]cc2c(-c3ccccc3)c[nH]c2c1 + [H] | 471.7 |
| methylthio | CSc1ccc2c(SC)c[nH]c2c1 | CSc1[c]cc2c(SC)c[nH]c2c1 + [H] | 471.7 |
| cyclopropyl | CSc1ccc2c(C3CC3)c[nH]c2c1 | CSc1[c]cc2c(C3CC3)c[nH]c2c1 + [H] | 471.8 |
| acetamido | CSc1ccc2c(NC(C)=O)c[nH]c2c1 | CSc1[c]cc2c(NC(C)=O)c[nH]c2c1 + [H] | 471.9 |
| ethyl | CCc1c[nH]c2cc(SC)ccc12 | CCc1c[nH]c2cc(SC)[c]cc12 + [H] | 472.0 |
| hydroxy | CSc1ccc2c(O)c[nH]c2c1 | CSc1[c]cc2c(O)c[nH]c2c1 + [H] | 473.1 |
| benzyl | CSc1ccc2c(Cc3ccccc3)c[nH]c2c1 | CSc1[c]cc2c(Cc3ccccc3)c[nH]c2c1 + [H] | 475.4 |
| dimethylamino | CSc1ccc2c(N(C)C)c[nH]c2c1 | CSc1[c]cc2c(N(C)C)c[nH]c2c1 + [H] | 475.5 |